Molecules relaxed and distorted: computed positions (Å); atoms in the order of the SMILES, hydrogens last

**C#C[C@@H](O)CC(=O)CC(F)(F)F**

Relaxed:
Positions:
C1 -1.822 2.370 -1.708
C2 -1.205 1.343 -1.840
C3 -0.453 0.083 -1.972
O4 0.766 0.248 -2.658
C5 -0.259 -0.568 -0.601
C6 0.578 0.271 0.335
O7 1.312 1.149 -0.064
C8 0.475 0.018 1.831
C9 0.687 -1.417 2.238
F10 1.815 -1.912 1.715
F11 0.775 -1.527 3.564
F12 -0.314 -2.214 1.839
H13 -2.357 3.282 -1.610
H14 -1.045 -0.598 -2.582
H15 1.302 0.838 -2.116
H16 0.255 -1.524 -0.734
H17 -1.222 -0.784 -0.140
H18 1.225 0.627 2.329
H19 -0.516 0.315 2.177

2.165 eV higher:
Positions:
C1 -1.843 2.398 -1.721
C2 -1.273 1.336 -1.832
C3 -0.384 0.081 -1.958
O4 0.794 0.290 -2.663
C5 -0.263 -0.571 -0.621
C6 0.672 0.350 0.305
O7 1.236 1.159 -0.065
C8 0.493 -0.018 1.861
C9 0.714 -1.403 2.288
F10 1.750 -1.901 1.734
F11 0.802 -1.558 3.550
F12 -0.275 -2.242 1.807
H13 -2.420 3.254 -1.584
H14 -1.061 -0.616 -2.535
H15 1.314 0.860 -2.143
H16 0.207 -1.511 -0.741
H17 -1.223 -0.823 -0.140
H18 1.277 0.616 2.356
H19 -0.561 0.299 2.197

**C=CO[C@@H](O)/C=C/CC(C)=O**

6.595 eV higher:
Positions:
C1 -3.133 -2.754 1.674
C2 -3.080 -2.331 0.574
O3 -2.139 -1.708 -0.125
C4 -1.131 -1.097 0.773
O5 -0.292 -2.149 1.178
C6 -0.526 -0.030 -0.062
C7 0.791 0.109 -0.245
C8 1.394 1.219 -1.122
C9 2.258 2.099 -0.362
C10 2.874 3.160 -1.038
O11 2.755 1.854 0.765
H12 -2.285 -2.678 2.283
H13 -3.912 -3.505 2.069
H14 -4.081 -2.383 -0.217
H15 -1.544 -0.815 1.405
H16 0.091 -2.434 0.012
H17 -1.115 0.503 -0.761
H18 1.474 -0.507 0.221
H19 0.537 1.862 -1.594
H20 1.959 0.864 -1.953
H21 3.401 2.894 -1.925
H22 2.180 4.059 -1.232
H23 3.560 3.811 -0.451

Relaxed:
Positions:
C1 -3.115 -2.864 1.731
C2 -3.180 -2.377 0.494
O3 -2.253 -1.615 -0.157
C4 -1.163 -1.143 0.614
O5 -0.279 -2.161 0.961
C6 -0.536 -0.050 -0.201
C7 0.777 0.149 -0.285
C8 1.392 1.243 -1.094
C9 2.387 2.084 -0.313
C10 2.931 3.291 -1.031
O11 2.730 1.792 0.810
H12 -2.253 -2.752 2.368
H13 -3.959 -3.425 2.099
H14 -4.032 -2.548 -0.148
H15 -1.550 -0.759 1.561
H16 0.142 -2.467 0.153
H17 -1.235 0.599 -0.715
H18 1.454 -0.490 0.270
H19 0.628 1.899 -1.518
H20 1.940 0.829 -1.947
H21 3.382 2.993 -1.978
H22 2.119 3.981 -1.264
H23 3.669 3.789 -0.410

**C#CCN(C)/C=C/[S@@](C)=O**

7.128 eV higher:
Positions:
C1 2.106 -1.205 -2.359
C2 0.953 -1.093 -2.101
C3 -0.457 -1.069 -1.985
N4 -0.838 -1.038 -0.842
C5 -0.614 -2.027 0.387
C6 -1.047 0.379 -0.131
C7 -0.740 0.651 1.177
S8 -0.798 2.188 1.510
C9 0.803 2.436 2.078
O10 -0.857 3.112 0.344
H11 3.135 -1.186 -2.320
H12 -0.967 -1.816 -2.480
H13 -1.013 -0.480 -2.557
H14 -1.240 -2.073 1.142
H15 -1.039 -3.112 -0.345
H16 0.435 -2.077 0.663
H17 -0.948 1.119 -0.934
H18 -0.468 -0.097 1.995
H19 1.247 1.782 3.123
H20 1.651 2.287 1.260
H21 0.909 3.379 2.470

Relaxed:
Positions:
C1 2.096 -1.237 -2.307
C2 0.896 -1.196 -2.213
C3 -0.563 -1.152 -2.029
N4 -0.961 -1.003 -0.639
C5 -0.599 -2.101 0.229
C6 -0.879 0.269 -0.125
C7 -0.693 0.608 1.159
S8 -0.825 2.321 1.577
C9 0.863 2.529 2.161
O10 -0.918 3.076 0.302
H11 3.153 -1.264 -2.404
H12 -1.002 -2.071 -2.419
H13 -0.979 -0.321 -2.597
H14 -1.215 -2.070 1.126
H15 -0.791 -3.039 -0.288
H16 0.455 -2.067 0.520
H17 -1.012 1.072 -0.841
H18 -0.560 -0.082 1.979
H19 1.037 1.857 3.000
H20 1.532 2.306 1.333
H21 0.967 3.564 2.479

**C#CCCOC(=O)OCSC**

1.202 eV higher:
Positions:
C1 1.753 0.429 4.964
C2 1.738 0.443 3.810
C3 1.470 0.547 2.381
C4 0.076 0.689 1.993
O5 -0.131 0.860 0.583
C6 -0.063 -0.348 -0.177
O7 0.062 -1.383 0.264
O8 -0.142 0.012 -1.498
C9 -0.182 -1.094 -2.374
S10 -0.299 -0.501 -4.133
C11 -2.001 0.030 -4.017
H12 1.838 0.314 6.055
H13 1.915 -0.320 1.821
H14 2.094 1.373 1.963
H15 -0.372 1.558 2.401
H16 -0.560 -0.186 2.285
H17 -0.942 -1.725 -2.137
H18 0.742 -1.621 -2.293
H19 -2.173 0.361 -5.048
H20 -2.097 0.902 -3.285
H21 -2.657 -0.686 -3.728

Relaxed:
Positions:
C1 1.760 0.437 4.970
C2 1.674 0.499 3.770
C3 1.512 0.577 2.322
C4 0.038 0.684 1.959
O5 -0.121 0.859 0.543
C6 -0.049 -0.264 -0.170
O7 0.117 -1.373 0.266
O8 -0.195 0.054 -1.456
C9 -0.170 -1.084 -2.336
S10 -0.290 -0.535 -4.021
C11 -1.989 0.064 -3.999
H12 1.852 0.377 6.026
H13 1.933 -0.312 1.854
H14 2.040 1.449 1.934
H15 -0.405 1.571 2.400
H16 -0.503 -0.202 2.282
H17 -0.994 -1.747 -2.077
H18 0.770 -1.618 -2.224
H19 -2.209 0.425 -5.000
H20 -2.093 0.881 -3.292
H21 -2.676 -0.743 -3.752